# Bond dissociation enthalpies (computed, gas phase, 298.15 K, ±0.02 eV)

## NCN1CC(N)CC1=O

| bond | radicals formed | bond dissociation enthalpy (eV) |
| --- | --- | --- |
| C-N | amino radical ([NH2]) + [CH2]N1CC(N)CC1=O | 3.523 |
| C-N | NCN1C[CH]CC1=O + amino radical ([NH2]) | 3.681 |
| C-N | [CH2]N + NC1C[N]C(=O)C1 | 3.918 |
| C-H | NCN1C[C](N)CC1=O + hydrogen atom ([H]) | 3.961 |
| C-H | NCN1[CH]C(N)CC1=O + hydrogen atom ([H]) | 4.002 |
| C-H | N[CH]N1CC(N)CC1=O + hydrogen atom ([H]) | 4.015 |
| C-H | NCN1CC(N)[CH]C1=O + hydrogen atom ([H]) | 4.148 |
| N-H | [NH]C1CC(=O)N(CN)C1 + hydrogen atom ([H]) | 4.382 |
| N-H | [NH]CN1CC(N)CC1=O + hydrogen atom ([H]) | 4.390 |

## C=CCCOC(=O)C=Cc1ccc(F)cc1

| bond | radicals formed | bond dissociation enthalpy (eV) |
| --- | --- | --- |
| C-C | allyl radical ([CH2]C=C) + [CH2]OC(=O)C=Cc1ccc(F)cc1 | 3.226 |
| C-H | C=C[CH]COC(=O)C=Cc1ccc(F)cc1 + hydrogen atom ([H]) | 3.753 |
| C-O | [CH2]CC=C + [O]C(=O)C=Cc1ccc(F)cc1 | 3.906 |
| C-H | C=CC[CH]OC(=O)C=Cc1ccc(F)cc1 + hydrogen atom ([H]) | 4.242 |
| C-O | C=CCC[O] + O=[C]C=Cc1ccc(F)cc1 | 4.321 |
| C-C | vinyl radical ([CH]=C) + [CH2]COC(=O)C=Cc1ccc(F)cc1 | 4.393 |
| C-H | C=CCCOC(=O)C=[C]c1ccc(F)cc1 + hydrogen atom ([H]) | 4.549 |
| C-C | C=CCCO[C]=O + [CH]=Cc1ccc(F)cc1 | 4.620 |
| C-H | C=[C]CCOC(=O)C=Cc1ccc(F)cc1 + hydrogen atom ([H]) | 4.689 |
| C-H | [CH]=CCCOC(=O)C=Cc1ccc(F)cc1 + hydrogen atom ([H]) | 4.831 |
| C-H | C=CCCOC(=O)[C]=Cc1ccc(F)cc1 + hydrogen atom ([H]) | 4.871 |
| C-H | C=CCCOC(=O)C=Cc1[c]cc(F)cc1 + hydrogen atom ([H]) | 4.888 |
| C-H | C=CCCOC(=O)C=Cc1c[c]c(F)cc1 + hydrogen atom ([H]) | 5.005 |
| C-C | [CH]=CC(=O)OCCC=C + Fc1cc[c]cc1 | 5.190 |
| C-F | C=CCCOC(=O)C=Cc1cc[c]cc1 + fluorine atom ([F]) | 5.492 |

## CC(=O)Nc1nc(F)cs1

| bond | radicals formed | bond dissociation enthalpy (eV) |
| --- | --- | --- |
| C-N | acetyl radical (C[C]=O) + [NH]c1nc(F)cs1 | 3.442 |
| C-C | methyl radical ([CH3]) + O=[C]Nc1nc(F)cs1 | 3.959 |
| N-H | CC(=O)[N]c1nc(F)cs1 + hydrogen atom ([H]) | 4.053 |
| C-H | [CH2]C(=O)Nc1nc(F)cs1 + hydrogen atom ([H]) | 4.240 |
| C-N | CC([NH])=O + Fc1cs[c]n1 | 4.953 |
| C-H | CC(=O)Nc1nc(F)[c]s1 + hydrogen atom ([H]) | 5.234 |
| C-F | CC(=O)Nc1n[c]cs1 + fluorine atom ([F]) | 5.532 |

## N#CCCCCCC(N)=O

| bond | radicals formed | bond dissociation enthalpy (eV) |
| --- | --- | --- |
| C-C | [CH2]C#N + [CH2]CCCC(N)=O | 3.680 |
| C-C | [CH2]CCCC#N + [CH2]C(N)=O | 3.792 |
| C-C | [CH2]CCCCC#N + N[C]=O | 3.851 |
| C-C | [CH2]CCC#N + [CH2]CC(N)=O | 3.948 |
| C-C | [CH2]CC#N + [CH2]CCC(N)=O | 4.001 |
| C-H | N#C[CH]CCCCC(N)=O + hydrogen atom ([H]) | 4.017 |
| C-H | N#CCCCC[CH]C(N)=O + hydrogen atom ([H]) | 4.066 |
| C-H | N#CCC[CH]CCC(N)=O + hydrogen atom ([H]) | 4.251 |
| C-H | N#CCCC[CH]CC(N)=O + hydrogen atom ([H]) | 4.277 |
| C-H | N#CC[CH]CCCC(N)=O + hydrogen atom ([H]) | 4.299 |
| C-N | N#CCCCCC[C]=O + amino radical ([NH2]) | 4.337 |
| N-H | N#CCCCCCC([NH])=O + hydrogen atom ([H]) | 4.900 |
| C-C | [C]#N + [CH2]CCCCC(N)=O | 5.320 |

## CC(C)(C)c1cnn[nH]1

| bond | radicals formed | bond dissociation enthalpy (eV) |
| --- | --- | --- |
| C-C | methyl radical ([CH3]) + C[C](C)c1cnn[nH]1 | 3.317 |
| C-H | [CH2]C(C)(C)c1cnn[nH]1 + hydrogen atom ([H]) | 4.481 |
| N-H | CC(C)(C)C1=CN=N[N]1 + hydrogen atom ([H]) | 4.524 |
| C-C | tert-butyl radical (C[C](C)C) + [c]1cnn[nH]1 | 4.750 |
| C-H | CC(C)(C)c1[c]nn[nH]1 + hydrogen atom ([H]) | 5.177 |

## C#CC1CN1[Si](C)(C)C

| bond | radicals formed | bond dissociation enthalpy (eV) |
| --- | --- | --- |
| C-Si | C#CC1CN1[Si](C)C + methyl radical ([CH3]) | 4.000 |
| C-H | C#C[C]1CN1[Si](C)(C)C + hydrogen atom ([H]) | 4.069 |
| N-Si | C#CC1C[N]1 + C[Si](C)C | 4.298 |
| C-H | C#CC1CN1[Si]([CH2])(C)C + hydrogen atom ([H]) | 4.374 |
| C-H | C#CC1[CH]N1[Si](C)(C)C + hydrogen atom ([H]) | 4.384 |
| C-C | [C]#C + C[Si](C)(C)N1[CH]C1 | 5.523 |
| C-H | [C]#CC1CN1[Si](C)(C)C + hydrogen atom ([H]) | 5.675 |